Electron affinities of radicals, computed (isolated molecules, 298.15 K, machine-learned potential, ±0.02 eV):

radical                        anion                           electron affinity (eV)
[CH2]S(=O)CC(O)CO              [CH2-]S(=O)CC(O)CO              2.208
CS(=O)[CH]C(O)CO               CS(=O)[CH-]C(O)CO               2.215
CC(C)(C)[CH]C(=O)c1cccc(CO)c1  CC(C)(C)[CH-]C(=O)c1cccc(CO)c1  2.231
CP(C)[C](CCC(=O)O)C(=O)O       CP(C)[C-](CCC(=O)O)C(=O)O       2.257
CC(C)(C)CC(=O)c1cccc(C[O])c1   CC(C)(C)CC(=O)c1cccc(C[O-])c1   2.452
O=C1NC(=O)C(CCl)[C]1Br         O=C1NC(=O)C(CCl)[C-]1Br         2.578
CP(C)C(C[CH]C(=O)O)C(=O)O      CP(C)C(C[CH-]C(=O)O)C(=O)O      2.580
CS(=O)CC(O)C[O]                CS(=O)CC(O)C[O-]                2.753
CS(=O)CC([O])CO                CS(=O)CC([O-])CO                2.983
CC(=O)CS(=O)(=O)NC[S]          CC(=O)CS(=O)(=O)NC[S-]          3.110
CC(=O)[CH]S(=O)(=O)NCS         CC(=O)[CH-]S(=O)(=O)NCS         3.322
CC(=O)CS(=O)(=O)[N]CS          CC(=O)CS(=O)(=O)[N-]CS          3.578
CP(C)C(CCC([O])=O)C(=O)O       CP(C)C(CCC(=O)[O-])C(=O)O       3.662
CP(C)C(CCC(=O)O)C([O])=O       CP(C)C(CCC(=O)O)C(=O)[O-]       3.752
O=C1[N]C(=O)C(CCl)C1Br         O=C1[N-]C(=O)C(CCl)C1Br         4.668